**Effects of one substituent, calculated (isolated molecules, 298.15 K, machine-learned potential, ±2 kJ/mol)**

Addition of methanol to the carbonyl group with CO

| substituent | molecule | product | reaction enthalpy (kJ/mol) |
| --- | --- | --- | --- |
| 4-fluorophenyl | C=CCC(CC=O)c1ccc(F)cc1 | C=CCC(CC(O)OC)c1ccc(F)cc1 | -50 |
| dihydroxyboryl | C=CCC(CC=O)B(O)O | C=CCC(CC(O)OC)B(O)O | -48 |
| H | C=CCCCC=O | C=CCCCC(O)OC | -47 |
| methyl | C=CCC(C)CC=O | C=CCC(C)CC(O)OC | -47 |
| cyclobutyl | C=CCC(CC=O)C1CCC1 | C=CCC(CC(O)OC)C1CCC1 | -44 |
| allyl | C=CCC(CC=C)CC=O | C=CCC(CC=C)CC(O)OC | -41 |

Bond dissociation enthalpy

| substituent | molecule | product | bond dissociation enthalpy (kJ/mol) |
| --- | --- | --- | --- |
| tert-butyl | C#CN1CCC(C(C)(C)C)CC1=O | C#CN1CCC(C(C)(C)C)[CH]C1=O + [H] | 388 |
| isopropyl | C#CN1CCC(C(C)C)CC1=O | C#CN1CCC(C(C)C)[CH]C1=O + [H] | 389 |
| ethyl | C#CN1CCC(CC)CC1=O | C#CN1CCC(CC)[CH]C1=O + [H] | 390 |
| vinyl | C#CN1CCC(C=C)CC1=O | C#CN1CCC(C=C)[CH]C1=O + [H] | 392 |
| chloro | C#CN1CCC(Cl)CC1=O | C#CN1CCC(Cl)[CH]C1=O + [H] | 392 |
| hydroxymethyl | C#CN1CCC(CO)CC1=O | C#CN1CCC(CO)[CH]C1=O + [H] | 393 |
| ethynyl | C#CC1CCN(C#C)C(=O)C1 | C#CC1[CH]C(=O)N(C#C)CC1 + [H] | 396 |
| trifluoromethyl | C#CN1CCC(C(F)(F)F)CC1=O | C#CN1CCC(C(F)(F)F)[CH]C1=O + [H] | 396 |
| amino | C#CN1CCC(N)CC1=O | C#CN1CCC(N)[CH]C1=O + [H] | 398 |
| methoxy | C#CN1CCC(OC)CC1=O | C#CN1CCC(OC)[CH]C1=O + [H] | 398 |
| cyano | C#CN1CCC(C#N)CC1=O | C#CN1CCC(C#N)[CH]C1=O + [H] | 398 |
| nitro | C#CN1CCC([N+](=O)[O-])CC1=O | C#CN1CCC([N+](=O)[O-])[CH]C1=O + [H] | 400 |

Exchange of bromine for chlorine with Cl

| substituent | molecule | product | reaction enthalpy (kJ/mol) |
| --- | --- | --- | --- |
| hydroxymethyl | CCC(Br)CCO | CCC(Cl)CCO + Br | 7 |
| cyano | CCC(Br)CC#N | CCC(Cl)CC#N + Br | 7 |
| propynyl | CC#CCC(Br)CC | CC#CCC(Cl)CC + Br | 8 |
| H | CCC(C)Br | CCC(C)Cl + Br | 8 |
| formyl | CCC(Br)CC=O | CCC(Cl)CC=O + Br | 8 |
| 4-methylphenyl | CCC(Br)Cc1ccc(C)cc1 | CCC(Cl)Cc1ccc(C)cc1 + Br | 8 |
| phenyl | CCC(Br)Cc1ccccc1 | CCC(Cl)Cc1ccccc1 + Br | 8 |
| ethyl | CCCC(Br)CC | CCCC(Cl)CC + Br | 8 |
| cyclopropyl | CCC(Br)CC1CC1 | CCC(Cl)CC1CC1 + Br | 8 |
| 2-thienyl | CCC(Br)Cc1cccs1 | CCC(Cl)Cc1cccs1 + Br | 8 |